Distorted molecules, calculated positions (Å) and forces (meV/Å, ±9). Atoms in the order of the SMILES, hydrogens last

N#CCc1ncccc1-c1ccccc1

Energy above the relaxed shape: 4932 meV

N1: at (3.340, -0.306, 1.845); force (8746, 5706, 11719)
C2: at (2.752, -0.715, 1.066); force (-7927, -4497, -10650)
C3: at (1.950, -1.070, -0.045); force (3942, -3210, -4153)
C4: at (0.635, -1.543, 0.295); force (-4103, -1017, 2555)
N5: at (0.548, -2.831, 0.904); force (-219, 2892, -2462)
C6: at (-0.698, -3.227, 1.168); force (1153, 332, 695)
C7: at (-1.847, -2.512, 1.151); force (-1135, 3936, -2821)
C8: at (-1.843, -1.208, 0.534); force (5883, -1946, 1410)
C9: at (-0.524, -0.618, 0.248); force (245, -6135, 807)
C10: at (-0.306, 0.661, -0.237); force (-2999, 3788, -2765)
C11: at (0.449, 1.657, 0.278); force (3682, -4797, 5627)
C12: at (0.569, 2.867, -0.181); force (-14, 6511, -2081)
C13: at (-0.212, 3.300, -1.257); force (-1684, -7454, 1372)
C14: at (-1.131, 2.288, -1.914); force (2395, 8660, -838)
C15: at (-1.173, 1.173, -1.291); force (-2325, -8624, -837)
H16: at (2.105, -0.397, -0.955); force (-743, -395, 1675)
H17: at (2.616, -2.077, -0.506); force (-1998, 2370, 1257)
H18: at (-0.793, -4.182, 1.547); force (213, -2072, 787)
H19: at (-2.817, -2.878, 1.360); force (-487, -826, 521)
H20: at (-2.599, -0.549, 0.509); force (-3012, 1775, -154)
H21: at (1.172, 1.420, 1.194); force (-1719, 196, -1854)
H22: at (1.236, 3.654, 0.310); force (-886, -1449, -710)
H23: at (0.009, 4.154, -1.626); force (818, 5785, -2652)
H24: at (-1.681, 2.686, -2.819); force (465, -1174, 1273)
H25: at (-1.868, 0.363, -1.938); force (1708, 1647, 2280)

C=CCc1cccc(F)c1

Energy above the relaxed shape: 206 meV

C1: at (-1.657, 1.345, -1.388); force (243, 1341, -1645)
C2: at (-2.324, 0.596, -0.521); force (792, -79, 449)
C3: at (-1.686, -0.313, 0.513); force (-164, -807, -1555)
C4: at (-0.186, -0.355, 0.439); force (-564, -156, -286)
C5: at (0.569, 0.545, 1.161); force (96, 227, 562)
C6: at (1.966, 0.512, 1.122); force (-613, 580, 495)
C7: at (2.617, -0.389, 0.326); force (208, -1123, -1351)
C8: at (1.819, -1.268, -0.450); force (1215, -247, -237)
F9: at (2.477, -2.170, -1.279); force (-791, 1008, 934)
C10: at (0.439, -1.273, -0.410); force (695, -73, 145)
H11: at (-0.559, 1.391, -1.481); force (-674, -299, 331)
H12: at (-2.175, 2.013, -2.138); force (404, -929, 1085)
H13: at (-3.390, 0.648, -0.490); force (-610, -33, -56)
H14: at (-2.001, -0.001, 1.477); force (-323, 224, 1004)
H15: at (-2.103, -1.333, 0.330); force (313, 603, 313)
H16: at (0.058, 1.262, 1.808); force (206, -208, -217)
H17: at (2.504, 1.210, 1.745); force (193, -5, -86)
H18: at (3.706, -0.416, 0.220); force (-539, -81, 137)
H19: at (-0.108, -1.997, -0.995); force (-86, 55, -23)

CC[SiH2]OCc1ccc(Cl)cc1

Energy above the relaxed shape: 4343 meV

C1: at (-1.393, -0.276, 2.135); force (-3442, 343, -2907)
C2: at (-0.378, -1.274, 1.721); force (-2518, -4369, 404)
Si3: at (1.252, -0.811, 2.108); force (4955, 3126, -709)
O4: at (1.742, 0.638, 1.200); force (90, -2046, 2193)
C5: at (2.151, 0.546, -0.114); force (-5110, -1649, -1636)
C6: at (0.748, 0.467, -0.987); force (6962, -488, 3042)
C7: at (-0.072, 1.420, -0.885); force (-5558, 10544, 3189)
C8: at (-1.245, 1.713, -1.591); force (4380, -9649, -2544)
C9: at (-1.592, 0.612, -2.428); force (3227, 345, 128)
Cl10: at (-2.971, 0.615, -3.392); force (-971, -78, -492)
C11: at (-0.574, -0.407, -2.636); force (-4753, -1585, -3000)
C12: at (0.547, -0.438, -1.901); force (1788, -5737, -1900)
H13: at (-2.537, -0.492, 2.142); force (1933, -484, -715)
H14: at (-1.315, 0.648, 1.552); force (202, -142, 199)
H15: at (-1.280, -0.082, 3.101); force (846, 1359, 4175)
H16: at (-0.483, -2.312, 2.383); force (26, 2283, -1467)
H17: at (-0.529, -1.616, 0.684); force (335, 134, 325)
H18: at (1.651, -0.351, 3.506); force (-847, -412, -588)
H19: at (2.346, -1.765, 1.700); force (-684, -116, 91)
H20: at (2.547, 1.472, -0.392); force (1437, 888, -555)
H21: at (2.522, -0.402, -0.524); force (1381, 332, 915)
H22: at (-0.017, 2.359, -0.158); force (1119, -2287, -867)
H23: at (-1.902, 2.370, -1.484); force (-4851, 6087, 1397)
H24: at (-0.923, -1.264, -3.409); force (1208, 2018, 1921)
H25: at (1.254, -1.358, -1.900); force (-1157, 1584, -600)

CSCOC(=O)CC(C)C

Energy above the relaxed shape: 4557 meV

C1: at (1.535, -2.508, 0.124); force (6541, -7103, 3239)
S2: at (1.766, -2.261, 1.867); force (1434, 485, 678)
C3: at (0.229, -1.692, 2.444); force (-2762, -1701, -2584)
O4: at (-0.137, -0.249, 1.784); force (306, -5208, 2186)
C5: at (-1.045, -0.473, 0.755); force (5085, 12620, 4964)
O6: at (-1.509, -1.355, 0.313); force (-4717, -10625, -4297)
C7: at (-1.192, 0.965, 0.333); force (-5599, 631, -1257)
C8: at (-0.176, 1.390, -0.588); force (2200, -1261, -4384)
C9: at (-0.224, 0.542, -2.021); force (4775, -387, 3329)
C10: at (-0.341, 2.816, -1.017); force (3208, 1305, 1583)
H11: at (0.914, -3.348, 0.073); force (-949, -1214, -701)
H12: at (1.187, -1.761, -0.312); force (-2601, 6559, -4025)
H13: at (2.700, -2.879, -0.256); force (-3506, 1322, 847)
H14: at (0.306, -1.790, 3.534); force (-480, 1053, -296)
H15: at (-0.660, -2.602, 2.027); force (2310, 3262, 1328)
H16: at (-1.262, 1.680, 1.141); force (156, -261, 569)
H17: at (-2.301, 1.112, -0.221); force (2653, -602, 1208)
H18: at (0.829, 1.231, -0.121); force (-662, 220, -498)
H19: at (-1.118, 0.690, -2.471); force (-2492, 760, -1697)
H20: at (0.730, 0.806, -2.594); force (-1700, 108, 375)
H21: at (-0.089, -0.536, -1.851); force (-319, 189, 123)
H22: at (-0.116, 3.372, -0.097); force (-927, 436, 64)
H23: at (0.565, 3.196, -1.579); force (-1309, -750, -302)
H24: at (-1.282, 3.079, -1.431); force (-648, 159, -455)

C#CCC(=C)/C=C/c1ccc(C)cc1

Energy above the relaxed shape: 11253 meV

C1: at (0.975, -5.927, -0.702); force (1772, -18979, -733)
C2: at (0.912, -4.833, -0.774); force (-2067, 16200, -579)
C3: at (0.644, -3.375, -0.759); force (1048, 848, 1387)
C4: at (0.118, -2.799, 0.780); force (2441, 2751, -9497)
C5: at (-0.206, -3.747, 1.526); force (-3939, 105, 8063)
C6: at (-0.071, -1.328, 0.763); force (-719, 2011, -1557)
C7: at (0.093, -0.299, -0.422); force (165, -14785, 4797)
C8: at (0.047, 0.970, -0.233); force (-11552, -6909, 20503)
C9: at (0.427, 1.601, -1.077); force (9823, 17797, -20987)
C10: at (0.372, 3.039, -1.168); force (-3186, 2481, 5440)
C11: at (-0.328, 3.713, -0.039); force (649, -2175, 378)
C12: at (-0.575, 5.186, 0.081); force (274, 3572, -2181)
C13: at (-0.862, 2.953, 1.111); force (39, -4566, -2852)
C14: at (-0.862, 1.450, 1.028); force (5643, 8998, -6774)
H15: at (1.128, -7.093, -0.971); force (-524, 3651, 1263)
H16: at (-0.030, -3.031, -1.574); force (223, -475, 717)
H17: at (1.630, -2.889, -0.939); force (-653, -66, 58)
H18: at (-0.717, -3.096, 2.542); force (1223, -2687, -2091)
H19: at (-0.307, -4.818, 1.479); force (450, 203, -265)
H20: at (-0.611, -1.053, 1.730); force (1080, 272, -1251)
H21: at (0.420, -0.855, -1.306); force (90, 881, 51)
H22: at (0.935, 1.326, -2.072); force (-723, -919, 1804)
H23: at (0.680, 3.840, -1.804); force (696, -743, -1312)
H24: at (0.379, 5.802, -0.152); force (-1243, -1135, -81)
H25: at (-1.369, 5.578, -0.900); force (1999, -1000, 3358)
H26: at (-0.779, 5.672, 1.141); force (-471, -1583, -2176)
H27: at (-1.515, 3.484, 1.769); force (-36, 93, 663)
H28: at (-1.266, 0.844, 1.649); force (-2499, -3840, 3854)

CC#Cc1cccc(/C=C/c2ccncc2)c1

Energy above the relaxed shape: 734 meV

C1: at (-1.380, 0.330, 6.382); force (-696, 1950, -1579)
C2: at (-0.964, -0.122, 5.058); force (571, -525, -692)
C3: at (-0.572, -0.509, 3.973); force (235, -687, -327)
C4: at (-0.083, -1.049, 2.680); force (-695, 1157, 2699)
C5: at (0.548, -2.281, 2.600); force (-329, -684, 2688)
C6: at (1.013, -2.722, 1.411); force (970, -2355, -819)
C7: at (0.833, -1.985, 0.283); force (389, 880, -2285)
C8: at (0.243, -0.710, 0.327); force (-248, 251, 891)
C9: at (0.072, 0.166, -0.821); force (862, -455, -2583)
C10: at (0.485, -0.103, -2.132); force (-618, -172, 2516)
C11: at (0.292, 0.767, -3.276); force (-486, 996, 797)
C12: at (0.771, 0.398, -4.505); force (888, -1673, 369)
C13: at (0.613, 1.205, -5.598); force (-365, -48, 670)
N14: at (0.003, 2.338, -5.566); force (-1817, 3182, 1448)
C15: at (-0.500, 2.784, -4.337); force (942, -1382, -1063)
C16: at (-0.369, 2.033, -3.191); force (134, -720, -542)
C17: at (-0.212, -0.232, 1.596); force (1274, -2261, -2544)
H18: at (-2.122, -0.317, 6.780); force (-498, -519, 531)
H19: at (-0.553, 0.471, 7.034); force (655, -161, 600)
H20: at (-1.838, 1.350, 6.229); force (277, -985, 396)
H21: at (0.648, -2.899, 3.525); force (-83, 681, -954)
H22: at (1.501, -3.720, 1.299); force (-451, 995, 348)
H23: at (1.229, -2.377, -0.683); force (-462, 381, 869)
H24: at (-0.396, 1.123, -0.634); force (-76, 7, 121)
H25: at (0.982, -1.060, -2.321); force (-171, 374, -36)
H26: at (1.290, -0.558, -4.624); force (-188, 309, 115)
H27: at (0.927, 0.923, -6.541); force (837, -771, -1705)
H28: at (-1.015, 3.728, -4.287); force (11, 148, -409)
H29: at (-0.842, 2.360, -2.282); force (95, 106, 198)
H30: at (-0.651, 0.693, 1.648); force (-952, 1984, 282)